Bonds broken and formed (calculated, isolated molecules, 298.15 K, bond dissociation enthalpies in kcal/mol, machine-learned potential, ±0.5 kcal/mol)

O=C(O)CSCCc1ccccc1 + ClCl → O=C(O)CSCCc1cccc(Cl)c1 + Cl; broken C-H in O=C(O)CSCCc1ccccc1 112.7, Cl-Cl in ClCl 57.8; formed C-Cl in O=C(O)CSCCc1cccc(Cl)c1 96.9, H-Cl in Cl 103.0; ΔH 170.5 - 199.9 = -29.4 kcal/mol

O=C(O)CSCCl + O → O=C(O)CSC(O)Cl + [H][H]; broken C-H in O=C(O)CSCCl 94.4, O-H in O 118.6; formed C-O in O=C(O)CSC(O)Cl 94.5, H-H in [H][H] 104.1; ΔH 213.0 - 198.6 = 14.4 kcal/mol

O=CCSCBr + Cl → ClCBr + O=CCS; broken C-S in O=CCSCBr 73.7, Cl-H in Cl 103.0; formed C-Cl in ClCBr 79.5, S-H in O=CCS 87.6; ΔH 176.7 - 167.1 = 9.6 kcal/mol

O=CCSCC=O + [H][H] → C=O + CSCC=O; broken C-C in O=CCSCC=O 75.8, H-H in [H][H] 104.1; formed C-H in C=O 88.1, C-H in CSCC=O 94.8; ΔH 179.9 - 182.9 = -3.0 kcal/mol

O=CCSCCCl + C → CC(Cl)CSCC=O + [H][H]; broken C-H in O=CCSCCCl 96.1, C-H in C 104.7; formed C-C in CC(Cl)CSCC=O 87.2, H-H in [H][H] 104.1; ΔH 200.8 - 191.3 = 9.5 kcal/mol